**Computed enthalpies of homolysis (isolated molecules, 298.15 K, ±0.6 kcal/mol)**

CNCC1CC(B(O)O)CCC1NS(=O)(=O)c1cccnc1:

bond: radicals formed | enthalpy of homolysis (kcal/mol)
- N-S: CNCC1CC(B(O)O)CCC1[NH] + O=[S](=O)c1cccnc1 | 80.3
- C-N: [CH3] (methyl radical) + [NH]CC1CC(B(O)O)CCC1NS(=O)(=O)c1cccnc1 | 86.2
- C-C: [CH2]NC + O=S(=O)(NC1[CH]CC(B(O)O)CC1)c1cccnc1 | 86.3
- C-N: C[NH] + [CH2]C1CC(B(O)O)CCC1NS(=O)(=O)c1cccnc1 | 86.9
- C-S: CNCC1CC(B(O)O)CCC1N[S](=O)=O + [c]1cccnc1 | 87.7
- C-H: CN[CH]C1CC(B(O)O)CCC1NS(=O)(=O)c1cccnc1 + [H] (hydrogen atom) | 94.5
- C-H: CNCC1C[C](B(O)O)CCC1NS(=O)(=O)c1cccnc1 + [H] (hydrogen atom) | 95.4
- C-N: CNCC1[CH]CCC(B(O)O)C1 + [NH]S(=O)(=O)c1cccnc1 | 96.4
- C-H: [CH2]NCC1CC(B(O)O)CCC1NS(=O)(=O)c1cccnc1 + [H] (hydrogen atom) | 96.4
- C-H: CNC[C]1CC(B(O)O)CCC1NS(=O)(=O)c1cccnc1 + [H] (hydrogen atom) | 97.7
- C-H: CNCC1CC(B(O)O)CC[C]1NS(=O)(=O)c1cccnc1 + [H] (hydrogen atom) | 98.3
- N-H: C[N]CC1CC(B(O)O)CCC1NS(=O)(=O)c1cccnc1 + [H] (hydrogen atom) | 99.0
- C-B: CNCC1C[CH]CCC1NS(=O)(=O)c1cccnc1 + O[B]O | 100.0
- C-H: CNCC1CC(B(O)O)[CH]CC1NS(=O)(=O)c1cccnc1 + [H] (hydrogen atom) | 100.9
- C-H: CNCC1[CH]C(B(O)O)CCC1NS(=O)(=O)c1cccnc1 + [H] (hydrogen atom) | 101.6
- C-H: CNCC1CC(B(O)O)C[CH]C1NS(=O)(=O)c1cccnc1 + [H] (hydrogen atom) | 103.5
- N-H: CNCC1CC(B(O)O)CCC1[N]S(=O)(=O)c1cccnc1 + [H] (hydrogen atom) | 106.7
- C-H: CNCC1CC(B(O)O)CCC1NS(=O)(=O)c1cc[c]nc1 + [H] (hydrogen atom) | 111.3
- C-H: CNCC1CC(B(O)O)CCC1NS(=O)(=O)c1[c]nccc1 + [H] (hydrogen atom) | 112.5
- O-H: CNCC1CC(B([O])O)CCC1NS(=O)(=O)c1cccnc1 + [H] (hydrogen atom) | 116.4
- C-H: CNCC1CC(B(O)O)CCC1NS(=O)(=O)c1c[c]cnc1 + [H] (hydrogen atom) | 117.4
- C-H: CNCC1CC(B(O)O)CCC1NS(=O)(=O)c1[c]ccnc1 + [H] (hydrogen atom) | 117.7
- B-O: CNCC1CC([B]O)CCC1NS(=O)(=O)c1cccnc1 + [OH] (hydroxyl radical) | 151.7

CNCC1CCOC1:

- C-C: [CH2]NC + [CH]1CCOC1 | 80.2
- C-N: [CH3] (methyl radical) + [NH]CC1CCOC1 | 81.2
- C-N: C[NH] + [CH2]C1CCOC1 | 82.8
- C-H: CN[CH]C1CCOC1 + [H] (hydrogen atom) | 92.0
- C-H: [CH2]NCC1CCOC1 + [H] (hydrogen atom) | 92.0
- C-H: CNCC1C[CH]OC1 + [H] (hydrogen atom) | 93.7
- N-H: C[N]CC1CCOC1 + [H] (hydrogen atom) | 93.8
- C-H: CNCC1[CH]OCC1 + [H] (hydrogen atom) | 93.8
- C-H: CNC[C]1CCOC1 + [H] (hydrogen atom) | 97.1
- C-H: CNCC1[CH]COC1 + [H] (hydrogen atom) | 98.4